## Reaction enthalpies from bond strengths (computed, gas phase, 298.15 K, bond dissociation enthalpies in kJ/mol, ±2 kJ/mol)

C#CCC(=O)CCO + hydrogen chloride, Cl → OCCCl + C#CCC=O: ΔH 59.7 kJ/mol
  broken: C-C in C#CCC(=O)CCO 366.2, Cl-H in hydrogen chloride, Cl 431.1
  formed: C-Cl in OCCCl 360.0, C-H in C#CCC=O 377.6